A distorted molecule, calculated positions (pm), displacements from the relaxed shape (pm), forces (nN, ±0.014) and work on the way back, half of force times distance (zJ). Atoms in the order of the SMILES, hydrogens last

**C/N=C(\N)COC(C)=O**

atom x y z dx dy dz Fx Fy Fz work
C1 102.7 -1.1 -317.5 5.3 12.1 -4.7 -3.798 -13.072 0.212 90
N2 -22.2 -32.0 -232.7 -2.8 -8.0 -5.4 4.097 4.613 4.280 36
C3 -2.0 18.7 -108.3 5.0 -5.0 1.1 -3.223 -1.284 -3.831 7
N4 106.8 77.5 -53.1 0.8 -1.3 1.6 1.969 -0.510 -3.029 1
C5 -123.0 18.6 -19.0 4.5 0.5 0.5 -2.783 0.921 -1.197 6
O6 -105.1 -55.1 99.4 0.0 6.1 0.7 -0.835 -2.451 -0.169 8
C7 -54.2 2.3 205.7 -0.9 0.6 0.8 0.099 1.348 -0.726 0
C8 -49.9 -89.0 320.5 -6.0 1.6 -2.0 2.126 -1.332 1.906 9
O9 -14.6 116.3 204.0 4.6 -1.4 -0.6 0.442 0.892 0.576 0
H10 187.2 -59.8 -270.4 3.5 6.0 0.0 -0.988 0.848 -1.040 -1
H11 75.3 -55.7 -416.0 0.1 1.5 -6.5 1.474 2.116 2.225 6
H12 133.0 91.3 -329.4 6.5 0.0 -0.1 1.388 7.863 -0.914 -5
H13 183.3 103.0 -115.2 1.5 -0.1 0.4 -0.572 -0.358 0.676 0
H14 99.6 129.0 30.7 4.0 -3.2 0.7 -0.605 0.647 1.354 2
H15 -209.2 -28.6 -71.2 -2.3 3.0 2.6 1.528 0.099 0.343 1
H16 -161.3 120.6 7.1 -3.5 2.3 -3.8 1.359 -0.911 -0.368 3
H17 -2.1 -30.3 402.4 -2.5 7.7 -3.9 -0.677 -1.095 -0.728 2
H18 -152.5 -119.9 352.0 -9.4 6.5 3.4 1.655 -0.227 -0.689 10
H19 22.5 -175.2 291.1 5.9 1.8 -4.8 -2.652 1.893 1.120 9

Sum of the work: 183 zJ. Energy above the relaxed shape: 181 zJ